# Isomers, calculated (isolated molecules, 298.15 K)

## C13H13Cl (±0.01 eV)

| isomer | ΔH relative to the lowest isomer listed (eV) |
| --- | --- |
| ClC[C@@H]1C=C[C@H](c2ccccc2)C=C1 | 0.000 |
| ClC[C@@H]1C=C[C@@H](c2ccccc2)C=C1 | 0.004 |

## C14H22BFN2O4 (±0.014 eV)

| isomer | ΔH relative to the lowest isomer listed (eV) |
| --- | --- |
| C#C[C@H]1[C@@H](N(C[C@H](O)F)C(C)=O)C[C@@]2(B(O)O)NCCC[C@H]12 | 0.378 |
| C#C[C@H]1[C@H](N(C[C@H](O)F)C(C)=O)C[C@]2(B(O)O)NCCC[C@H]12 | 0.000 |
| C#C[C@H]1[C@@H](N(C[C@H](O)F)C(C)=O)C[C@]2(B(O)O)NCCC[C@H]12 | 0.022 |
| C#C[C@H]1[C@H](N(C[C@H](O)F)C(C)=O)C[C@@]2(B(O)O)NCCC[C@H]12 | 0.259 |

## C4H6N4O2S (±0.02 eV)

| isomer | ΔH relative to the lowest isomer listed (eV) |
| --- | --- |
| NS(=O)(=O)Cc1cncnn1 | 1.157 |
| Cc1ncnnc1S(N)(=O)=O | 1.209 |
| CS(=O)(=O)c1cc(N)nnn1 | 1.852 |
| NS(=O)(=O)Cc1ncncn1 | 0.000 |
| O=C(c1nnn[nH]1)[C@H](S)CO | 1.400 |

## C8H14ClN (±0.009 eV)

| isomer | ΔH relative to the lowest isomer listed (eV) |
| --- | --- |
| Cl[C@]12CCCC[C@@H]1NCC2 | 0.030 |
| Cl[C@]12CCCC[C@H]1NCC2 | 0.000 |